**Conformers, calculated (gas phase, atoms numbered as in the SMILES, hydrogens last, machine-learned potential, ±0.004 eV)**

**C=C(C)[C@H](O)/C=C\CN**

conformer: shape | relative energy (eV)
- 1: C1-C2-C4-O5 -130°; C2-C4-O5-H16 -164°; C2-C4-C6-C7 117°; C6-C7-C8-N9 62°; C7-C8-N9-H21 57°; hydrogen bond O5-H···N9 1.86 Å | 0.000
- 2: C1-C2-C4-O5 120°; C2-C4-O5-H16 -68°; C2-C4-C6-C7 107°; C6-C7-C8-N9 -44°; C7-C8-N9-H21 -52°; hydrogen bond O5-H···N9 1.83 Å | 0.010
- 3: C1-C2-C4-O5 -124°; C2-C4-O5-H16 -79°; C2-C4-C6-C7 123°; C6-C7-C8-N9 -58°; C7-C8-N9-H21 -174°; hydrogen bond O5-H···N9 1.85 Å | 0.014
- 4: C1-C2-C4-O5 -132°; C2-C4-O5-H16 -179°; C2-C4-C6-C7 -164°; C6-C7-C8-N9 -69°; C7-C8-N9-H21 -179°; hydrogen bond O5-H···N9 1.96 Å | 0.019
- 5: C1-C2-C4-O5 11°; C2-C4-O5-H16 -170°; C2-C4-C6-C7 -108°; C6-C7-C8-N9 -134°; C7-C8-N9-H21 -175° | 0.100

**C=C(C)[C@H](O)/C=C/F**

- 1: C1-C2-C4-O5 -118°; C2-C4-O5-H15 57°; C2-C4-C6-C7 122° | 0.000
- 2: C1-C2-C4-O5 -127°; C2-C4-O5-H15 -171°; C2-C4-C6-C7 -123° | 0.032
- 3: C1-C2-C4-O5 136°; C2-C4-O5-H15 -177°; C2-C4-C6-C7 -123° | 0.033
- 4: C1-C2-C4-O5 14°; C2-C4-O5-H15 -82°; C2-C4-C6-C7 20° | 0.056
- 5: C1-C2-C4-O5 2°; C2-C4-O5-H15 -67°; C2-C4-C6-C7 -125° | 0.057

**C=C(C)[C@H](O)/C=C\F**

- 1: C1-C2-C4-O5 9°; C2-C4-O5-H15 -177°; C2-C4-C6-C7 -116° | 0.000
- 2: C1-C2-C4-O5 -117°; C2-C4-O5-H15 56°; C2-C4-C6-C7 -101° | 0.014
- 3: C1-C2-C4-O5 2°; C2-C4-O5-H15 -64°; C2-C4-C6-C7 -113° | 0.046
- 4: C1-C2-C4-O5 123°; C2-C4-O5-H15 -57°; C2-C4-C6-C7 -112° | 0.059
- 5: C1-C2-C4-O5 -130°; C2-C4-O5-H15 -178°; C2-C4-C6-C7 175° | 0.068

**C=C(C)[C@H](O)/C=C/O**

- 1: C1-C2-C4-O5 11°; C2-C4-O5-H15 -167°; C2-C4-C6-C7 -122°; C6-C7-O8-H18 0° | 0.000
- 2: C1-C2-C4-O5 136°; C2-C4-O5-H15 -175°; C2-C4-C6-C7 -124°; C6-C7-O8-H18 0° | 0.025
- 3: C1-C2-C4-O5 -114°; C2-C4-O5-H15 51°; C2-C4-C6-C7 -118°; C6-C7-O8-H18 1° | 0.036
- 4: C1-C2-C4-O5 14°; C2-C4-O5-H15 -85°; C2-C4-C6-C7 22°; C6-C7-O8-H18 -1° | 0.044
- 5: C1-C2-C4-O5 10°; C2-C4-O5-H15 -166°; C2-C4-C6-C7 -122°; C6-C7-O8-H18 180° | 0.057

**C=C(C)[C@H](O)/C=C\O**

- 1: C1-C2-C4-O5 -116°; C2-C4-O5-H15 49°; C2-C4-C6-C7 105°; C6-C7-O8-H18 6°; hydrogen bond O8-H···O5 1.84 Å | 0.000
- 2: C1-C2-C4-O5 3°; C2-C4-O5-H15 -69°; C2-C4-C6-C7 169°; C6-C7-O8-H18 -12°; hydrogen bond O8-H···O5 1.93 Å | 0.060
- 3: C1-C2-C4-O5 1°; C2-C4-O5-H15 178°; C2-C4-C6-C7 84°; C6-C7-O8-H18 6°; hydrogen bond O8-H···O5 1.97 Å | 0.060
- 4: C1-C2-C4-O5 -119°; C2-C4-O5-H15 61°; C2-C4-C6-C7 -43°; C6-C7-O8-H18 4° | 0.119